Reaction thermochemistry, computed (isolated molecules, 298.15 K, machine-learned potential, ±0.6 kcal/mol)

{"reaction": "O=CC1(Cl)CC2SCOC21 + Cl = O=CC1CC2SCOC12 + ClCl", "delta_h_kcal_per_mol": 30.0}
{"reaction": "COC(O)C1CC2SCOC21 = O=CC1CC2SCOC12 + CO", "delta_h_kcal_per_mol": 12.4}